Calculated conformers of CC(=O)N[C@@H]1C[C@H]1CF (isolated molecules, atoms numbered as in the SMILES, hydrogens last, machine-learned potential, ±0.1 kcal/mol):

conformer,shape,energy above the lowest (kcal/mol)
1,C1-C2-N4-C5 173°; C2-N4-C5-C6 145°; C6-C7-C8-F9 -80°,0.00
2,C1-C2-N4-C5 174°; C2-N4-C5-C6 136°; C6-C7-C8-F9 31°,0.13
3,C1-C2-N4-C5 -172°; C2-N4-C5-C6 -75°; C6-C7-C8-F9 150°,0.24
4,C1-C2-N4-C5 11°; C2-N4-C5-C6 -79°; C6-C7-C8-F9 149°,1.37